**Isomers, computed (gas phase, 298.15 K)**

C11H14F3N3OS (±0.8 kcal/mol)

isomer,relative enthalpy (kcal/mol)
FC(F)(F)O[C@H]1CCCCC[C@@H]1/C=C/c1nnsn1,3.9
CN(C)[C@H]1C[C@H](CC(=O)c2nc[nH]c2C(F)(F)F)S1,0.0

C18H34N2Si (±0.3 kcal/mol)

isomer,relative enthalpy (kcal/mol)
C[Si](C)(C)[C@H]1CCCC[C@H](/C=C/[C@H]2CC[C@@H]3NCN[C@@H]23)C1,1.1
C[Si](C)(C)[C@H]1CCCC[C@@H](/C=C/[C@H]2CC[C@H]3NCN[C@H]23)C1,0.5
C[Si](C)(C)[C@H]1CCCC[C@H](/C=C/[C@@H]2CC[C@@H]3NCN[C@@H]23)C1,0.0

C10H18O (±0.2 kcal/mol)

isomer,relative enthalpy (kcal/mol)
CC[C@H]1CCCO[C@@H]2CC[C@@H]12,2.4
CC[C@H]1CCCO[C@H]2CC[C@@H]12,1.4
CC[C@H]1CCCO[C@H]2CC[C@H]12,1.3
CC[C@H]1CCCO[C@@H]2CC[C@H]12,0.0

C5H10O4S (±0.2 kcal/mol)

isomer,relative enthalpy (kcal/mol)
CS(=O)(=O)[C@H](O)/C=C/CO,3.4
CS(=O)(=O)[C@H](O)/C=C\CO,0.0

C9H15NO3 (±0.2 kcal/mol)

isomer,relative enthalpy (kcal/mol)
C=C(C)C/N=C(/COC(C)=O)OC,4.8
C=C(C)C/N=C(\COC(C)=O)OC,0.0

C9H15F3N2O2S (±0.3 kcal/mol)

isomer,relative enthalpy (kcal/mol)
CS[C@]1(/C=N\O)CCC[C@](N)(O)[C@H]1C(F)(F)F,5.3
CS[C@]1(/C=N/O)CCC[C@@](N)(O)[C@H]1C(F)(F)F,0.0
CS[C@]1(/C=N/O)CCC[C@](N)(O)[C@H]1C(F)(F)F,0.0
CS[C@]1(/C=N/O)CCC[C@](N)(O)[C@@H]1C(F)(F)F,0.0

C9H8O2 (±0.5 kcal/mol)

isomer,relative enthalpy (kcal/mol)
O=C1C=CC(=O)C(C2CC2)=C1,4.3
O=C(c1ccccc1)[C@H]1CO1,0.0

C7H13NOS2 (±0.2 kcal/mol)

isomer,relative enthalpy (kcal/mol)
C1CSCN[C@H]2OCS[C@@H]2C1,0.6
C1CSCN[C@H]2OCS[C@H]2C1,0.0